Conformers, calculated (isolated molecules, atoms numbered as in the SMILES, hydrogens last, from a machine-learned potential, ±0.4 kJ/mol):

C=C(C)/C=C/[C@@H](C=O)c1ccc([N+](=O)[O-])cc1:

conformer	shape	energy above the lowest (kJ/mol)
1	C1-C2-C4-C5 -180°; C4-C5-C6-C7 127°; C5-C6-C7-O8 11°; C5-C6-C9-C10 -72°; C11-C12-N13-O14 179°	0.0
2	C1-C2-C4-C5 -180°; C4-C5-C6-C7 118°; C5-C6-C7-O8 -128°; C5-C6-C9-C10 -170°; C11-C12-N13-O14 0°	0.3
3	C1-C2-C4-C5 -179°; C4-C5-C6-C7 22°; C5-C6-C7-O8 -119°; C5-C6-C9-C10 -37°; C11-C12-N13-O14 -1°	0.6
4	C1-C2-C4-C5 179°; C4-C5-C6-C7 -24°; C5-C6-C7-O8 115°; C5-C6-C9-C10 124°; C11-C12-N13-O14 -179°	1.4
5	C1-C2-C4-C5 179°; C4-C5-C6-C7 -128°; C5-C6-C7-O8 -96°; C5-C6-C9-C10 -64°; C11-C12-N13-O14 180°	1.9

COC(Cl)(CF)OC:

conformer	shape	energy above the lowest (kJ/mol)
1	C1-O2-C3-Cl4 68°; O2-C3-C5-F6 -53°; O2-C3-O7-C8 -46°	0.0
2	C1-O2-C3-Cl4 61°; O2-C3-C5-F6 66°; O2-C3-O7-C8 -49°	4.7
3	C1-O2-C3-Cl4 179°; O2-C3-C5-F6 -69°; O2-C3-O7-C8 -51°	10.5
4	C1-O2-C3-Cl4 67°; O2-C3-C5-F6 -59°; O2-C3-O7-C8 -180°	11.1
5	C1-O2-C3-Cl4 67°; O2-C3-C5-F6 -61°; O2-C3-O7-C8 175°	13.6

O=C(N[C@@H]1CCCCS1)N[C@@]12CCCO[C@H]1NCCCNC2:

conformer	shape	energy above the lowest (kJ/mol)
1	O1-C2-N3-C4 -162°; C2-N3-C4-C5 50°; O1-C2-N10-C11 1°; C2-N10-C11-C12 53°; N3 on C4 equatorial; N10 on C11 axial; C22 on C11 equatorial; N17 on C16 equatorial; hydrogen bond N10-H···N17 2.18 Å	0.0
2	O1-C2-N3-C4 -12°; C2-N3-C4-C5 -80°; O1-C2-N10-C11 -7°; C2-N10-C11-C12 60°; N3 on C4 equatorial; N10 on C11 axial; C22 on C11 equatorial; N17 on C16 equatorial; hydrogen bond N10-H···N17 2.16 Å	4.3
3	O1-C2-N3-C4 -178°; C2-N3-C4-C5 -164°; O1-C2-N10-C11 -1°; C2-N10-C11-C12 63°	7.5
4	O1-C2-N3-C4 -163°; C2-N3-C4-C5 52°; O1-C2-N10-C11 3°; C2-N10-C11-C12 60°; N3 on C4 equatorial; N10 on C11 axial; C22 on C11 equatorial; N17 on C16 equatorial	12.3
5	O1-C2-N3-C4 -12°; C2-N3-C4-C5 -87°; O1-C2-N10-C11 -15°; C2-N10-C11-C12 65°; hydrogen bond N10-H···N17 2.18 Å	13.6

O=C(N[C@@H]1CCCCS1)N[C@]12CCCO[C@@H]1NCCCNC2:

conformer	shape	energy above the lowest (kJ/mol)
1	O1-C2-N3-C4 -11°; C2-N3-C4-C5 -81°; O1-C2-N10-C11 -14°; C2-N10-C11-C12 -60°; N3 on C4 equatorial; N10 on C11 axial; C22 on C11 equatorial; N17 on C16 equatorial	0.0
2	O1-C2-N3-C4 12°; C2-N3-C4-C5 -140°; O1-C2-N10-C11 -151°; C2-N10-C11-C12 65°; N3 on C4 equatorial; N10 on C11 axial; C22 on C11 equatorial; N17 on C16 equatorial; hydrogen bond N3-H···O15 1.78 Å	7.2
3	O1-C2-N3-C4 -12°; C2-N3-C4-C5 -79°; O1-C2-N10-C11 7°; C2-N10-C11-C12 -71°	9.3
4	O1-C2-N3-C4 7°; C2-N3-C4-C5 -86°; O1-C2-N10-C11 8°; C2-N10-C11-C12 -174°; hydrogen bond N17-H···O1 1.96 Å	15.8
5	O1-C2-N3-C4 -12°; C2-N3-C4-C5 -82°; O1-C2-N10-C11 -14°; C2-N10-C11-C12 -57°; N3 on C4 equatorial; N10 on C11 axial; C22 on C11 equatorial; N17 on C16 equatorial; hydrogen bond N10-H···O15 2.16 Å	22.0

CC(=O)N[C@@H]1C[C@@H]1C=O:

conformer	shape	energy above the lowest (kJ/mol)
1	C1-C2-N4-C5 -174°; C2-N4-C5-C6 -171°; C6-C7-C8-O9 -26°; hydrogen bond N4-H···O9 2.20 Å	0.0
2	C1-C2-N4-C5 -175°; C2-N4-C5-C6 -173°; C6-C7-C8-O9 -25°; hydrogen bond N4-H···O9 2.20 Å	0.3
3	C1-C2-N4-C5 -171°; C2-N4-C5-C6 -180°; C6-C7-C8-O9 -24°; hydrogen bond N4-H···O9 2.27 Å	0.4
4	C1-C2-N4-C5 -12°; C2-N4-C5-C6 153°; C6-C7-C8-O9 150°	15.9
5	C1-C2-N4-C5 13°; C2-N4-C5-C6 167°; C6-C7-C8-O9 -20°	15.9

CC(=O)N[C@@H]1C[C@H]1C=O:

conformer	shape	energy above the lowest (kJ/mol)
1	C1-C2-N4-C5 173°; C2-N4-C5-C6 147°; C6-C7-C8-O9 23°	0.0
2	C1-C2-N4-C5 -8°; C2-N4-C5-C6 153°; C6-C7-C8-O9 29°	5.1
3	C1-C2-N4-C5 -172°; C2-N4-C5-C6 -67°; C6-C7-C8-O9 34°	5.4
4	C1-C2-N4-C5 178°; C2-N4-C5-C6 34°; C6-C7-C8-O9 31°	6.2
5	C1-C2-N4-C5 12°; C2-N4-C5-C6 -79°; C6-C7-C8-O9 31°	8.0